**Computed heats of reaction (isolated molecules, 298.15 K, from a machine-learned potential, ±3 kJ/mol)**

| reaction | type | heat of reaction (kJ/mol) |
| --- | --- | --- |
| O=[N+]([O-])c1cccc2cc(F)[nH]c12 + chlorine, ClCl -> O=[N+]([O-])c1c(Cl)ccc2cc(F)[nH]c12 + hydrogen chloride, Cl | chlorination of the aromatic ring | -88 |
| O=[N+]([O-])c1cccc2cc(F)[nH]c12 + nitric acid, O[N+](=O)[O-] -> O=[N+]([O-])c1ccc([N+](=O)[O-])c2[nH]c(F)cc12 + water, O | nitration of the aromatic ring with nitric acid | -117 |
| COC(=O)c1ccccc1OC + nitric acid, O[N+](=O)[O-] -> COC(=O)c1ccc([N+](=O)[O-])cc1OC + water, O | nitration of the aromatic ring with nitric acid | -126 |
| COC(=O)c1ccccc1OC + chlorine, ClCl -> COC(=O)c1cc(Cl)ccc1OC + hydrogen chloride, Cl | chlorination of the aromatic ring | -119 |
| COP(=O)(OC)OCC(C)(C)C + chlorine, ClCl -> COP(=O)(OC)OCC(C)(C)CCl + hydrogen chloride, Cl | chlorination of a saturated carbon | -120 |
| COP(=O)(OC)OCC(C)(C)C + chlorine, ClCl -> COP(=O)(OCCl)OCC(C)(C)C + hydrogen chloride, Cl | chlorination of a saturated carbon | -118 |
| OC(C1CCCCC1)C1CCN1 + chlorine, ClCl -> OC(C1CCCC(Cl)C1)C1CCN1 + hydrogen chloride, Cl | chlorination of a saturated carbon | -131 |
| OC(C1CCCCC1)C1CCN1 + methane, C -> CC1CCN1 + hydroxymethylcyclohexane, OCC1CCCCC1 | exchange of groups with methane | 36 |
| CSCc1cnoc1 + nitric acid, O[N+](=O)[O-] -> CSCc1conc1[N+](=O)[O-] + water, O | nitration of the aromatic ring with nitric acid | -90 |
| CSCc1cnoc1 + methane, C -> dimethyl sulfide, CSC + Cc1cnoc1 | exchange of groups with methane | 13 |
| CSCOC(=O)NCC(C)C + water, O -> CC(C)CNC(=O)O + CSCO | hydrolysis of the C(=O)-O bond | 8 |
| CSCOC(=O)NCC(C)C + chlorine, ClCl -> CSCOC(=O)NCC(C)(C)Cl + hydrogen chloride, Cl | chlorination of a saturated carbon | -145 |